**Conformers (calculated, gas phase, atoms numbered as in the SMILES, hydrogens last, ±0.4 kJ/mol)**

C[C@@H]1CCCC[C@@H]1O:

conformer: shape | ΔE (kJ/mol)
- 1: C6-C7-O8-H22 175°; C1 on C2 equatorial; O8 on C7 axial | 0.00
- 2: C6-C7-O8-H22 177°; C1 on C2 axial; O8 on C7 equatorial | 5.54
- 3: C6-C7-O8-H22 171° | 24.46
- 4: C6-C7-O8-H22 49° | 27.29

C[C@@H]1CCCC[C@H]1O:

- 1: C6-C7-O8-H22 -54°; C1 on C2 equatorial; O8 on C7 equatorial | 0.00
- 2: C6-C7-O8-H22 -56°; C1 on C2 axial; O8 on C7 axial | 7.94
- 3: C6-C7-O8-H22 63°; C1 on C2 axial; O8 on C7 axial | 10.59
- 4: C6-C7-O8-H22 -63° | 24.02
- 5: C6-C7-O8-H22 56° | 28.74